## Conformers, calculated (gas phase, atoms numbered as in the SMILES, hydrogens last, from a machine-learned potential, ±0.1 kcal/mol)

### N=C/C=C/CO

conformer	shape	energy above the lowest (kcal/mol)
1	N1-C2-C3-C4 180°; C3-C4-C5-O6 4°; C4-C5-O6-H13 62°	0.00
2	N1-C2-C3-C4 180°; C3-C4-C5-O6 -1°; C4-C5-O6-H13 178°	0.50
3	N1-C2-C3-C4 -178°; C3-C4-C5-O6 6°; C4-C5-O6-H13 68°	0.65
4	N1-C2-C3-C4 180°; C3-C4-C5-O6 0°; C4-C5-O6-H13 178°	0.73
5	N1-C2-C3-C4 -180°; C3-C4-C5-O6 -122°; C4-C5-O6-H13 59°	0.83

13
N=C/C=C/CO conformer 1, 0.00 kcal/mol
N 1.99 2.11 -0.56
C 1.65 0.89 -0.43
C 0.31 0.52 -0.02
C -0.07 -0.76 0.11
C -1.44 -1.21 0.51
O -2.37 -0.17 0.68
H 2.96 2.18 -0.85
H 2.34 0.06 -0.63
H -0.37 1.33 0.20
H 0.65 -1.55 -0.10
H -1.38 -1.72 1.48
H -1.79 -1.96 -0.21
H -2.48 0.27 -0.17

13
N=C/C=C/CO conformer 2, 0.50 kcal/mol
N 1.50 0.61 -2.57
C 0.93 0.97 -1.48
C 0.33 -0.01 -0.59
C -0.27 0.36 0.55
C -0.91 -0.57 1.52
O -0.80 -1.90 1.04
H 1.87 1.42 -3.06
H 0.87 2.01 -1.16
H 0.38 -1.05 -0.88
H -0.31 1.41 0.82
H -1.96 -0.29 1.64
H -0.42 -0.46 2.49
H -1.20 -2.48 1.69

13
N=C/C=C/CO conformer 3, 0.65 kcal/mol
N -1.90 2.35 -0.60
C -1.38 1.48 0.17
C -0.40 0.46 -0.21
C 0.07 -0.44 0.67
C 1.06 -1.51 0.34
O 1.58 -1.44 -0.97
H -1.54 2.24 -1.55
H -1.68 1.48 1.22
H -0.07 0.44 -1.24
H -0.29 -0.42 1.69
H 0.57 -2.49 0.42
H 1.86 -1.50 1.09
H 2.13 -0.65 -1.03

13
N=C/C=C/CO conformer 4, 0.73 kcal/mol
N 0.89 -2.95 -0.65
C 0.22 -2.08 -0.00
C 0.25 -0.63 -0.20
C -0.50 0.19 0.54
C -0.53 1.67 0.39
O 0.36 2.06 -0.64
H 1.47 -2.49 -1.36
H -0.44 -2.45 0.78
H 0.89 -0.24 -0.97
H -1.14 -0.22 1.31
H -0.24 2.13 1.35
H -1.55 1.99 0.17
H 0.31 3.02 -0.73

### N=C/C=C\CO

conformer	shape	energy above the lowest (kcal/mol)
1	N1-C2-C3-C4 23°; C3-C4-C5-O6 -71°; C4-C5-O6-H13 70°; hydrogen bond O6-H···N1 1.96 Å	0.00
2	N1-C2-C3-C4 -178°; C3-C4-C5-O6 -123°; C4-C5-O6-H13 57°	1.89
3	N1-C2-C3-C4 180°; C3-C4-C5-O6 123°; C4-C5-O6-H13 -60°	2.58
4	N1-C2-C3-C4 -180°; C3-C4-C5-O6 44°; C4-C5-O6-H13 54°	2.72

13
N=C/C=C\CO conformer 1, 0.00 kcal/mol
N 0.71 1.01 1.23
C 1.43 0.13 0.63
C 0.87 -0.93 -0.20
C -0.33 -0.90 -0.81
C -1.32 0.23 -0.74
O -1.93 0.34 0.53
H 1.29 1.66 1.74
H 2.52 0.13 0.72
H 1.51 -1.79 -0.35
H -0.60 -1.76 -1.41
H -0.81 1.17 -1.00
H -2.12 0.07 -1.45
H -1.22 0.65 1.11

13
N=C/C=C\CO conformer 2, 1.89 kcal/mol
N 0.97 -0.85 -2.55
C 0.71 -0.31 -1.41
C -0.59 -0.56 -0.79
C -1.01 -0.04 0.38
C -0.25 0.87 1.29
O -0.14 0.32 2.60
H 1.91 -0.59 -2.85
H 1.42 0.32 -0.89
H -1.24 -1.21 -1.35
H -1.99 -0.32 0.74
H -0.80 1.80 1.42
H 0.74 1.12 0.89
H 0.27 -0.54 2.52

13
N=C/C=C\CO conformer 3, 2.58 kcal/mol
N 0.53 -1.52 -2.41
C 0.22 -0.69 -1.48
C 0.73 -0.74 -0.11
C 0.43 0.12 0.87
C -0.49 1.30 0.79
O -1.52 1.21 1.77
H 1.19 -2.21 -2.06
H -0.47 0.10 -1.74
H 1.41 -1.56 0.10
H 0.86 -0.04 1.85
H 0.05 2.21 1.03
H -0.91 1.42 -0.21
H -2.02 0.40 1.60

13
N=C/C=C\CO conformer 4, 2.72 kcal/mol
N 0.31 -0.50 2.68
C 0.06 -0.45 1.43
C 0.91 0.37 0.57
C 0.77 0.52 -0.76
C -0.32 -0.07 -1.61
O -1.62 0.02 -1.04
H -0.35 -1.12 3.15
H -0.76 -0.99 0.96
H 1.73 0.87 1.08
H 1.50 1.13 -1.28
H -0.15 -1.14 -1.75
H -0.30 0.39 -2.59
H -1.78 0.95 -0.83

### C[C@@]1(OCc2cnncc2CCC(N)=O)N[C@@H]1Cl

conformer	shape	energy above the lowest (kcal/mol)
1	C1-C2-O3-C4 68°; C2-O3-C4-C5 175°; O3-C4-C5-C6 83°; C9-C10-C11-C12 -102°; C10-C11-C12-C13 -173°; hydrogen bond N14-H···N16 2.18 Å	0.00
2	C1-C2-O3-C4 72°; C2-O3-C4-C5 158°; O3-C4-C5-C6 108°; C9-C10-C11-C12 66°; C10-C11-C12-C13 60°	1.04
3	C1-C2-O3-C4 121°; C2-O3-C4-C5 -65°; O3-C4-C5-C6 115°; C9-C10-C11-C12 66°; C10-C11-C12-C13 64°	1.34
4	C1-C2-O3-C4 84°; C2-O3-C4-C5 -167°; O3-C4-C5-C6 -13°; C9-C10-C11-C12 71°; C10-C11-C12-C13 63°	1.52

### C[C@@]1(OCc2cnncc2CCC(N)=O)N[C@H]1Cl

conformer	shape	energy above the lowest (kcal/mol)
1	C1-C2-O3-C4 -77°; C2-O3-C4-C5 -179°; O3-C4-C5-C6 -126°; C9-C10-C11-C12 83°; C10-C11-C12-C13 168°; hydrogen bond N16-H···O15 2.04 Å	0.00
2	C1-C2-O3-C4 69°; C2-O3-C4-C5 178°; O3-C4-C5-C6 56°; C9-C10-C11-C12 -78°; C10-C11-C12-C13 -67°; hydrogen bond N16-H···O15 2.00 Å	0.22
3	C1-C2-O3-C4 -83°; C2-O3-C4-C5 -171°; O3-C4-C5-C6 -125°; C9-C10-C11-C12 -71°; C10-C11-C12-C13 -67°	1.60
4	C1-C2-O3-C4 66°; C2-O3-C4-C5 -178°; O3-C4-C5-C6 -1°; C9-C10-C11-C12 69°; C10-C11-C12-C13 66°	2.64

### COc1c(CO)cnnc1O

conformer	shape	energy above the lowest (kcal/mol)
1	C1-O2-C3-C4 148°; C3-C4-C5-O6 61°; C4-C5-O6-H17 -62°; N9-C10-O11-H19 0°	0.00
2	C1-O2-C3-C4 150°; C3-C4-C5-O6 -178°; C4-C5-O6-H17 -180°; N9-C10-O11-H19 0°	1.10
3	C1-O2-C3-C4 150°; C3-C4-C5-O6 -169°; C4-C5-O6-H17 71°; N9-C10-O11-H19 0°	1.14
4	C1-O2-C3-C4 93°; C3-C4-C5-O6 55°; C4-C5-O6-H17 -56°; N9-C10-O11-H19 170°	5.20
5	C1-O2-C3-C4 77°; C3-C4-C5-O6 -91°; C4-C5-O6-H17 -173°; N9-C10-O11-H19 175°	5.20

19
COc1c(CO)cnnc1O conformer 1, 0.00 kcal/mol
C 1.41 0.79 -1.88
O 1.16 0.05 -0.68
C 0.01 0.28 0.00
C -0.55 -0.78 0.69
C 0.09 -2.14 0.65
O 1.41 -2.14 1.16
C -1.71 -0.52 1.42
N -2.31 0.66 1.47
N -1.75 1.68 0.82
C -0.64 1.51 0.13
O -0.13 2.62 -0.47
H 1.78 1.78 -1.66
H 0.50 0.86 -2.47
H 2.15 0.21 -2.42
H -0.48 -2.83 1.27
H 0.07 -2.51 -0.38
H 1.93 -1.56 0.60
H -2.20 -1.31 1.98
H -0.74 3.33 -0.23

19
COc1c(CO)cnnc1O conformer 2, 1.10 kcal/mol
C 0.92 1.67 1.80
O 0.52 1.31 0.48
C 0.39 -0.00 0.18
C -0.54 -0.35 -0.78
C -1.39 0.71 -1.41
O -2.28 0.11 -2.33
C -0.65 -1.70 -1.11
N 0.08 -2.66 -0.56
N 0.99 -2.32 0.35
C 1.15 -1.06 0.70
O 2.12 -0.82 1.61
H 0.65 2.72 1.91
H 1.99 1.55 1.94
H 0.39 1.08 2.54
H -1.92 1.25 -0.62
H -0.73 1.44 -1.91
H -2.81 0.80 -2.73
H -1.38 -2.02 -1.85
H 2.51 -1.69 1.79

19
COc1c(CO)cnnc1O conformer 3, 1.14 kcal/mol
C -0.56 -2.07 1.52
O -0.48 -1.42 0.25
C -0.36 -0.08 0.21
C 0.32 0.48 -0.86
C 0.95 -0.40 -1.90
O 1.82 0.29 -2.77
C 0.39 1.88 -0.91
N -0.14 2.69 -0.01
N -0.80 2.14 1.01
C -0.93 0.84 1.12
O -1.66 0.39 2.17
H 0.15 -1.64 2.22
H -1.57 -2.00 1.93
H -0.30 -3.11 1.33
H 1.45 -1.24 -1.41
H 0.17 -0.83 -2.53
H 2.61 0.53 -2.28
H 0.90 2.36 -1.73
H -1.94 1.19 2.63

19
COc1c(CO)cnnc1O conformer 4, 5.20 kcal/mol
C -0.76 -1.25 1.68
O -1.09 -0.85 0.34
C -0.46 0.31 -0.03
C 0.75 0.32 -0.69
C 1.46 -0.96 -1.05
O 0.65 -1.83 -1.81
C 1.25 1.59 -1.00
N 0.64 2.73 -0.69
N -0.55 2.70 -0.08
C -1.08 1.54 0.23
O -2.29 1.58 0.82
H 0.30 -1.48 1.76
H -1.34 -2.15 1.89
H -1.02 -0.47 2.39
H 2.32 -0.73 -1.66
H 1.82 -1.45 -0.14
H -0.16 -1.99 -1.30
H 2.19 1.69 -1.52
H -2.63 0.68 0.85

### C=CN1C[C@@H](Br)CC[C@](Cl)(C(=O)n2cnnc2)[C@@]1(O)OCC#N

conformer	shape	energy above the lowest (kcal/mol)
1	C1-C2-N3-C4 6°; C8-C9-C11-O12 -91°; C9-C11-N13-C14 175°; C9-C18-O19-H36 54°; C9-C18-O20-C21 -168°; hydrogen bond O19-H···O12 1.87 Å	0.00
2	C1-C2-N3-C4 4°; C8-C9-C11-O12 -128°; C9-C11-N13-C14 19°; C9-C18-O19-H36 -50°; C9-C18-O20-C21 -171°; hydrogen bond O19-H···O12 1.86 Å	1.57
3	C1-C2-N3-C4 -1°; C8-C9-C11-O12 -122°; C9-C11-N13-C14 5°; C9-C18-O19-H36 59°; C9-C18-O20-C21 177°; hydrogen bond O19-H···O12 1.76 Å	2.66
4	C1-C2-N3-C4 -6°; C8-C9-C11-O12 -24°; C9-C11-N13-C14 15°; C9-C18-O19-H36 -165°; C9-C18-O20-C21 -105°	3.97
5	C1-C2-N3-C4 9°; C8-C9-C11-O12 -15°; C9-C11-N13-C14 -2°; C9-C18-O19-H36 -66°; C9-C18-O20-C21 172°	4.16